A distorted molecule: computed positions (Å) and forces (kcal/mol/Å, ±0.2); atoms in the order of the SMILES, hydrogens last

CC[C@H]1CC[C@@H]1[C@H]1CO1:

Energy above the relaxed shape: 132.4 kcal/mol

atom x y z Fx Fy Fz
C1 0.882 -1.051 -2.459 5.1 -5.6 -11.7
C2 -0.168 -0.371 -1.614 56.2 100.4 -9.0
C3 0.232 -0.143 -0.173 107.0 52.4 -58.0
C4 1.305 1.158 -0.118 -3.6 4.8 -94.1
C5 0.606 1.607 1.135 246.2 -12.3 97.1
C6 -0.366 0.877 0.690 -329.2 -139.5 -21.6
C7 -1.253 0.132 1.754 -40.6 -56.9 39.1
C8 -1.720 -1.501 1.620 95.7 156.7 43.4
O9 -0.509 -1.068 2.464 -50.4 42.2 -55.9
H10 1.303 -1.874 -1.880 -2.9 -6.1 -8.3
H11 1.674 -0.410 -2.676 38.3 27.8 -4.6
H12 0.541 -1.361 -3.476 -4.4 -2.7 24.2
H13 -0.558 0.606 -2.107 10.1 -40.8 20.2
H14 -0.789 -1.104 -1.632 -126.1 -90.4 0.3
H15 0.763 -1.003 0.266 -15.3 9.1 5.5
H16 2.309 0.931 -0.096 53.9 -10.6 4.6
H17 1.146 1.838 -1.113 1.6 -32.7 57.6
H18 1.261 1.190 2.080 -42.5 17.2 -48.8
H19 0.581 2.570 1.197 -17.4 130.6 20.0
H20 -1.083 1.564 -0.002 26.7 -38.5 34.5
H21 -1.965 0.831 2.426 42.6 -45.7 -23.6
H22 -1.549 -1.858 0.670 6.9 -31.6 -34.5
H23 -2.412 -1.674 2.340 -57.9 -27.7 23.7